A relaxed molecule, computed positions (Å). Atoms in the order of the SMILES, hydrogens last

**COC(=O)COC(=O)/C=C\P(C)C**

C1: at (-0.35, 4.47, 1.37)
O2: at (0.83, 3.77, 0.93)
C3: at (0.82, 2.46, 1.22)
O4: at (-0.06, 1.89, 1.80)
C5: at (2.11, 1.83, 0.74)
O6: at (2.09, 0.43, 0.94)
C7: at (1.27, -0.23, 0.09)
O8: at (0.67, 0.31, -0.81)
C9: at (1.23, -1.66, 0.41)
C10: at (0.51, -2.54, -0.31)
P11: at (-0.53, -2.23, -1.77)
C12: at (-1.93, -1.29, -1.04)
C13: at (-1.32, -3.89, -1.84)
H14: at (-1.23, 4.04, 0.90)
H15: at (-0.20, 5.50, 1.05)
H16: at (-0.44, 4.41, 2.45)
H17: at (2.94, 2.22, 1.32)
H18: at (2.26, 2.08, -0.31)
H19: at (1.85, -1.99, 1.24)
H20: at (0.60, -3.59, -0.02)
H21: at (-1.62, -0.27, -0.84)
H22: at (-2.73, -1.27, -1.78)
H23: at (-2.30, -1.75, -0.13)
H24: at (-0.58, -4.64, -2.11)
H25: at (-2.09, -3.88, -2.62)
H26: at (-1.79, -4.17, -0.89)

Bonds of each atom but hydrogen, with their lengths:
C1: O2 1.44, H14 1.09, H15 1.09, H16 1.09
O2: C1 1.44, C3 1.34
C3: O2 1.34, O4 1.20, C5 1.51
O4: C3 1.20
C5: C3 1.51, O6 1.41, H17 1.09, H18 1.09
O6: C5 1.41, C7 1.35
C7: O6 1.35, O8 1.21, C9 1.47
O8: C7 1.21
C9: C7 1.47, C10 1.35, H19 1.09
C10: C9 1.35, P11 1.82, H20 1.09
P11: C10 1.82, C12 1.84, C13 1.84
C12: P11 1.84, H21 1.08, H22 1.09, H23 1.08
C13: P11 1.84, H24 1.09, H25 1.10, H26 1.10

Double bonds: C3=O4, C7=O8, C9=C10